# Enthalpies of isomers, computed (gas phase, 298.15 K)

## C8H12O (±0.008 eV)

| isomer | enthalpy above the lowest of these (eV) |
| --- | --- |
| CC(=O)/C=C(\C)C1CC1 | 0.029 |
| CC(=O)/C=C(/C)C1CC1 | 0.000 |

## C7H10O4 (±0.009 eV)

| isomer | enthalpy above the lowest of these (eV) |
| --- | --- |
| CO[C@H]1C[C@@H](C(C)=O)C(=O)O1 | 0.070 |
| CO[C@H]1C[C@H](C(C)=O)C(=O)O1 | 0.000 |

## C5H7NO2S2 (±0.02 eV)

| isomer | enthalpy above the lowest of these (eV) |
| --- | --- |
| Cc1sncc1S(C)(=O)=O | 0.131 |
| CO[C@H](O)c1scnc1S | 0.236 |
| Cc1nc(S(C)(=O)=O)cs1 | 0.000 |
| Cc1csc(S(C)(=O)=O)n1 | 0.111 |
| CCS(=O)(=O)c1cnsc1 | 0.255 |